# Enthalpies of homolysis, computed (gas phase, 298.15 K, some bonds left out, ±0.4 kcal/mol)

## C=C(C)CC(N)(O)Br

bond,radicals formed,enthalpy of homolysis (kcal/mol)
C-H,[CH]=C(C)CC(N)(O)Br + hydrogen atom ([H]),112.1
C-C,C=[C]CC(N)(O)Br + methyl radical ([CH3]),98.9
C-O,C=C(C)C[C](N)Br + hydroxyl radical ([OH]),95.0
C-H,C=C(C)[CH]C(N)(O)Br + hydrogen atom ([H]),90.3
C-N,C=C(C)C[C](O)Br + amino radical ([NH2]),89.0
C-H,[CH2]C(=C)CC(N)(O)Br + hydrogen atom ([H]),87.2
C-C,[CH2]C(=C)C + N[C](O)Br,71.8
C-Br,C=C(C)C[C](N)O + bromine atom ([Br]),68.9

## C=C(C)CC(N)O

bond,radicals formed,enthalpy of homolysis (kcal/mol)
C-H,[CH]=C(C)CC(N)O + hydrogen atom ([H]),111.9
O-H,C=C(C)CC(N)[O] + hydrogen atom ([H]),106.0
N-H,C=C(C)CC([NH])O + hydrogen atom ([H]),102.1
C-C,C=[C]C + [CH2]C(N)O,100.3
C-C,C=[C]CC(N)O + methyl radical ([CH3]),99.3
C-H,C=C(C)C[C](N)O + hydrogen atom ([H]),94.7
C-O,C=C(C)C[CH]N + hydroxyl radical ([OH]),94.2
C-H,C=C(C)[CH]C(N)O + hydrogen atom ([H]),90.5
C-H,[CH2]C(=C)CC(N)O + hydrogen atom ([H]),88.5
C-N,C=C(C)C[CH]O + amino radical ([NH2]),88.1
C-C,[CH2]C(=C)C + N[CH]O,74.7

## C=CC(C)(N)O

bond,radicals formed,enthalpy of homolysis (kcal/mol)
C-H,[CH]=CC(C)(N)O + hydrogen atom ([H]),111.1
C-H,C=[C]C(C)(N)O + hydrogen atom ([H]),109.6
O-H,C=CC(C)(N)[O] + hydrogen atom ([H]),105.0
C-H,[CH2]C(N)(O)C=C + hydrogen atom ([H]),103.7
N-H,C=CC(C)([NH])O + hydrogen atom ([H]),101.9
C-C,vinyl radical ([CH]=C) + C[C](N)O,95.7
C-O,C=C[C](C)N + hydroxyl radical ([OH]),79.0
C-N,C=C[C](C)O + amino radical ([NH2]),71.7
C-C,C=C[C](N)O + methyl radical ([CH3]),71.4

## C=CCC(N)(O)Br

bond,radicals formed,enthalpy of homolysis (kcal/mol)
C-H,[CH]=CCC(N)(O)Br + hydrogen atom ([H]),113.1
C-H,C=[C]CC(N)(O)Br + hydrogen atom ([H]),109.5
C-O,C=CC[C](N)Br + hydroxyl radical ([OH]),97.6
C-N,C=CC[C](O)Br + amino radical ([NH2]),92.2
C-H,C=C[CH]C(N)(O)Br + hydrogen atom ([H]),91.0
C-C,allyl radical ([CH2]C=C) + N[C](O)Br,72.5
C-Br,C=CC[C](N)O + bromine atom ([Br]),70.4